# Calculated geometry (gas phase, Å, at the energy minimum)

## c1cc2c(c(Nc3csnn3)c1)CCCC2, C12H13N3S

Rotational constants (GHz): 1.164, 0.244, 0.208

29
c1cc2c(c(Nc3csnn3)c1)CCCC2
H 2.2333 -0.4555 0.3621
H -1.8021 3.4122 2.0740
C 1.7202 -3.4098 -1.0366
H -2.9534 1.5663 1.0103
C -1.2171 2.7455 1.4403
H 0.8186 0.0230 1.9503
C -0.1427 -1.0210 -1.8436
H 0.3743 -1.7401 -2.4601
H -2.9322 0.8993 -1.8393
C -0.2004 0.4202 0.1160
H 1.3377 1.4910 1.1459
C -1.4121 0.9539 -0.3276
C -2.1288 2.0270 0.4578
N 4.0610 -3.5601 -0.3403
C -1.9902 0.4819 -1.5084
C 0.4361 -0.5686 -0.6607
H -2.5816 2.7318 -0.2408
C -0.4713 1.7173 2.2754
N 3.5671 -2.3907 -0.1244
H -0.4978 3.3635 0.8959
C 0.4544 0.8894 1.3934
H -1.8048 -0.8459 -3.1801
C 2.2527 -2.2618 -0.4965
H 0.1073 2.1940 3.0664
H -1.1975 1.0592 2.7598
C -1.3621 -0.4985 -2.2573
N 1.6761 -1.0459 -0.2290
S 2.9384 -4.5803 -1.0324
H 0.7168 -3.5973 -1.3703

## NC(=O)C/C=C/CCl, C5H8ClNO

Rotational constants (GHz): 4.128, 0.659, 0.585

16
NC(=O)C/C=C/CCl
O 2.5778 1.9375 -1.0728
H -2.7807 -0.3625 0.5767
C -0.8476 -1.0665 -0.0133
H 0.7363 0.7094 -2.2540
C -2.1463 -1.2361 0.6879
H -2.6806 -2.1236 0.3628
C 0.8444 0.2893 -1.2563
H 1.3747 -0.6599 -1.3525
C 1.7668 1.2393 -0.4986
N 1.6357 1.2187 0.8513
Cl -1.8668 -1.4535 2.4521
H -1.1587 0.9213 -0.5713
C -0.4805 0.0740 -0.5994
H 0.9593 0.6347 1.3060
H -0.1791 -1.9204 -0.0159
H 2.2454 1.7984 1.3973

## CN[C@@](C)(c1ccccc1)c1nc2c(n1P(C)C)[C@@H](N)CN2, C16H24N5P

Rotational constants (GHz): 0.379, 0.230, 0.192

46
CN[C@@](C)(c1ccccc1)c1nc2c(n1P(C)C)[C@@H](N)CN2
N -0.7582 -0.1745 0.5847
C 3.2088 -0.7205 0.1339
H -1.7202 1.1405 3.0581
C -1.9924 0.3997 0.2672
N -1.2137 -0.6367 -1.5835
N -3.3401 0.7399 -1.5743
C 0.7506 1.7537 1.8730
H -3.8849 0.1548 -2.1906
P 0.2097 0.0166 2.0335
C 1.0985 -2.7116 0.2142
N 1.0514 -2.1068 -2.1334
H 2.8988 2.5090 -1.9564
H -2.0817 2.9988 0.0303
C -0.3623 -0.8103 -0.5824
H 1.9591 -3.3185 -0.0650
H -0.6722 0.3293 4.2330
H 0.5501 -4.1378 -1.9506
C 1.9868 0.6490 -1.4098
C 0.9574 -1.5575 -0.7767
H 1.5015 1.8293 1.0875
H 0.8292 -1.3609 -2.7801
N -2.4834 2.7073 0.9144
H -4.6465 2.0666 -0.5394
H 0.2032 -3.4032 -3.5055
C -2.2083 0.1116 -1.0353
C -3.0248 1.3544 0.7734
C 0.1743 -3.2365 -2.4306
C 2.0830 -0.5279 -0.6618
H -1.7828 -0.6347 3.2576
H 5.0799 0.0767 0.8107
H -0.0905 2.4155 1.6682
H 0.2096 -3.3383 0.1857
C 4.2146 0.2414 0.1837
H -3.4747 1.0854 1.7289
H -3.2258 3.3606 1.1345
H 1.2156 2.0388 2.8189
H 1.1068 0.8233 -2.0177
C -1.1368 0.2421 3.2504
H 4.8946 2.1504 -0.5269
H 1.2255 -2.3488 1.2295
H 3.3078 -1.6168 0.7279
H -4.7722 0.3618 -0.0464
C 2.9927 1.6056 -1.3695
H -0.8666 -3.0781 -2.1365
C -4.0838 1.1516 -0.3601
C 4.1121 1.4058 -0.5671

## CN[C@@](C)(c1ccccc1)c1nc2c(n1P(C)C)[C@H](N)CN2, C16H24N5P

Rotational constants (GHz): 0.402, 0.223, 0.199

46
CN[C@@](C)(c1ccccc1)c1nc2c(n1P(C)C)[C@H](N)CN2
C 1.7168 -2.7078 -0.0451
N -2.8185 1.7558 1.7858
H -1.8310 -4.1114 -0.6298
H -1.3627 3.2242 1.8533
H -3.5185 2.3244 2.2477
H 0.0568 -1.1036 -3.2997
C 2.9176 1.0944 -1.4836
H -3.4447 3.8369 0.1990
C -0.4637 -2.5119 -1.0299
H -2.2487 3.3656 -2.1008
C -0.5870 -0.9516 2.3530
H -0.7403 -1.8184 1.7104
N 0.0231 0.7781 0.3004
H 1.7571 -1.5987 -3.3145
C -0.9254 1.7999 0.2427
C 1.3478 -3.9288 0.5157
H -3.3023 1.1832 1.1028
H 2.6906 -2.2906 0.1627
H 2.0571 -4.4707 1.1259
H -1.5037 -0.3678 2.4366
C 0.8173 -1.9896 -0.8280
H -1.7900 4.4314 -0.0764
N -0.5782 1.0625 -1.8652
C 1.0619 -0.8181 -3.0022
P 0.8003 0.0493 1.7021
C 1.1795 -0.6538 -1.4798
H -0.2921 -1.3108 3.3412
N 2.5350 -0.2535 -1.0829
H -0.3498 1.7476 3.0732
C -2.4206 3.5392 -0.0215
H 1.1577 1.1517 3.7860
C 0.0748 -4.4428 0.3067
H 3.1845 -0.9161 -1.4893
C -0.8337 -3.7266 -0.4683
H 1.2321 2.3178 2.4654
C -1.8485 2.6083 1.0969
H 2.3177 1.8204 -0.9354
H 1.3005 0.1117 -3.5121
C 0.6789 1.4651 2.8575
H 3.9597 1.2480 -1.2107
H -0.2112 -5.3872 0.7477
H 2.8048 1.3048 -2.5522
C -1.2686 1.9132 -1.0620
C 0.2003 0.4027 -1.0188
H -1.1811 -1.9513 -1.6158
N -2.3519 2.7748 -1.2886

## COc1ccc(CSC(C)=O)cc1, C10H12O2S

Rotational constants (GHz): 1.797, 0.308, 0.288

25
COc1ccc(CSC(C)=O)cc1
H 2.0433 -0.0708 4.3962
C 0.0703 1.0280 -0.4309
H -1.2926 1.7102 1.7881
H 1.5982 1.4760 5.1328
H 1.2199 1.2630 -2.2342
C 0.8964 1.2683 3.1467
C -0.0495 -0.4520 -2.3285
H -1.1772 -1.7771 -4.3639
C -0.0967 -1.8543 -4.2306
H 0.1354 -2.7659 -3.6770
C -1.3149 0.6328 1.6345
H 0.3855 -1.8876 -5.2015
C -1.0040 -1.2207 -1.6707
O 0.8402 2.3051 2.5304
C -0.8869 0.2647 0.2467
C 1.9252 0.9941 4.2121
H -2.1568 -1.4544 0.1162
H -1.4351 -2.0948 -2.1330
C -1.4122 -0.8519 -0.3890
H 0.4899 1.9002 0.0523
C 0.4840 0.6769 -1.7026
O 0.4218 -0.7133 -3.5769
S -0.2418 -0.0714 2.9220
H 2.8711 1.4345 3.9082
H -2.3139 0.2606 1.8522

## CC(=O)CC1=CCC[C@@H]1P(C)C, C10H17OP

Rotational constants (GHz): 1.130, 0.562, 0.466

29
CC(=O)CC1=CCC[C@@H]1P(C)C
O 0.8769 1.2250 2.6607
H -1.4863 2.1344 -3.1125
C -0.6686 0.2434 0.0872
H 3.1962 2.1243 3.0907
H -1.6326 -2.5971 -0.5300
C -0.1105 -1.9202 0.8288
H 2.3700 -1.0650 1.3236
C 1.8400 0.8652 2.0222
H 0.4686 -2.7563 1.1987
H -1.5521 2.7435 -1.4600
H -0.3484 -0.5298 -3.6518
H -0.7115 1.1745 0.6577
C 3.2005 1.4852 2.2135
H -1.6165 -1.0139 -2.5130
H -2.4859 -0.2324 1.1393
C -0.5679 -0.7275 -2.6031
H -2.1599 -2.5535 1.1412
H 2.2450 0.1490 0.0675
C -1.5754 1.8394 -2.0675
C 1.7582 -0.2299 0.9721
H 3.9662 0.7159 2.3088
H -2.5349 1.3407 -1.9249
C -1.9765 -0.5636 0.2346
C -1.5479 -2.0344 0.4035
H 0.0595 -1.5577 -2.2787
H 3.4464 2.0786 1.3318
P -0.1533 0.7680 -1.6206
H -2.6680 -0.4228 -0.5954
C 0.3689 -0.6832 0.6757